**Calculated geometry (gas phase, Å, at the energy minimum)**

17
C6H6N2O3
C -0.0437 2.1715 -2.9687
N 0.0605 -0.6483 0.8787
C 0.1298 0.6840 -0.9995
H 0.9769 2.9305 -4.8419
C -0.1103 -2.0103 2.8227
H -1.6559 1.2105 -2.0131
O 1.2195 0.2911 -1.2586
H 1.5446 -3.1392 3.1457
C -0.7057 1.6862 -1.7675
C 0.4944 2.5781 -3.9648
C -0.6619 -1.0011 1.8642
H 1.6220 -2.1107 1.7369
H -1.6591 -0.6222 2.0565
O -0.7853 -2.3705 3.7679
O -0.6178 0.2898 0.0907
H -0.9407 2.5114 -1.0941
N 1.1329 -2.4508 2.5449

Structure: C#CCC(=O)O/N=C/C(N)=O